# Geometry and vibrations (calculated, gas phase, Å, at the energy minimum)

## O=C(OCF)OCF, C3H4F2O3

12
O=C(OCF)OCF C3H4F2O3
C -0.01 0.09 0.07
O -0.37 0.67 -1.09
H -1.82 -1.56 2.09
O 1.04 0.21 0.62
H 1.27 1.90 -1.00
H 0.15 2.06 -2.42
F 1.43 0.53 -2.43
O -1.07 -0.61 0.50
C -0.84 -1.35 1.68
C 0.65 1.39 -1.73
H -0.19 -0.80 2.35
F -0.23 -2.52 1.36

Harmonic vibrations (cm^-1): 63, 75, 94, 138, 270, 380, 392, 551, 651, 698, 807, 927, 1050, 1099, 1106, 1173, 1192, 1214, 1297, 1326, 1327, 1461, 1473, 1522, 1525, 1844, 3111, 3112, 3189, 3189
Zero-point energy: 2.248 eV
Entropy at 298.15 K (vibrations below 60 cm^-1 counted as 60): 373.7 J/(mol K)
Rotational constants (GHz): 5.132, 1.043, 1.003

## COC(=O)[C@H]1C[C@H](N)CO1, C6H11NO3

21
COC(=O)[C@H]1C[C@H](N)CO1 C6H11NO3
H 0.24 -1.22 1.85
C -0.46 0.58 -0.02
C -0.79 -1.08 1.51
H 2.70 2.94 -1.86
C 0.93 1.16 0.14
O -1.04 0.29 1.24
C -1.05 -1.76 0.17
H -2.91 -2.55 0.47
N -2.46 -1.90 -0.17
C -0.38 -0.77 -0.78
H -2.92 -1.01 -0.02
H 0.66 -1.05 -0.96
H -1.09 1.30 -0.52
C 2.59 2.41 -0.93
O 1.25 1.88 -0.94
H -0.59 -2.75 0.12
H -0.89 -0.74 -1.74
H 3.31 1.60 -0.85
H -1.48 -1.39 2.30
H 2.72 3.08 -0.08
O 1.66 0.98 1.08

Harmonic vibrations (cm^-1): 36, 54, 110, 148, 162, 226, 246, 260, 346, 397, 403, 438, 698, 718, 752, 773, 851, 858, 919, 929, 962, 981, 994, 1047, 1061, 1129, 1149, 1174, 1186, 1215, 1224, 1244, 1273, 1294, 1312, 1329, 1373, 1404, 1422, 1479, 1495, 1497, 1509, 1518, 1664, 1810, 3031, 3066, 3076, 3094, 3100, 3122, 3146, 3149, 3182, 3484, 3570
Zero-point energy: 4.841 eV
Entropy at 298.15 K (vibrations below 60 cm^-1 counted as 60): 417.3 J/(mol K)
Rotational constants (GHz): 3.396, 0.769, 0.703

## C=CCOC/C=C/N(C)C, C8H15NO

25
C=CCOC/C=C/N(C)C C8H15NO
H 3.20 -1.59 0.77
H 1.04 1.89 -0.09
H -1.01 -0.32 -0.65
H -3.20 1.78 -0.49
H -0.19 2.42 1.70
C 1.70 -2.60 -0.36
H 1.93 0.78 -2.18
C 1.49 0.17 -1.40
H -3.54 1.29 1.18
H -1.05 3.24 0.39
H 0.90 -0.63 -1.86
C -2.92 1.08 0.31
C 0.53 -3.14 0.00
C 0.62 0.99 -0.51
H 0.16 -4.05 -0.45
C -0.63 0.59 -0.20
H -3.13 0.07 -0.02
H 2.29 -3.07 -1.14
N -1.52 1.19 0.67
H -0.08 -2.68 0.77
H -1.89 2.82 1.90
C -1.14 2.49 1.18
H 1.56 -0.95 0.98
C 2.27 -1.36 0.25
O 2.62 -0.39 -0.72

Harmonic vibrations (cm^-1): 32, 45, 85, 98, 152, 161, 214, 236, 264, 294, 356, 369, 387, 440, 454, 514, 598, 655, 815, 868, 914, 941, 947, 965, 978, 1014, 1033, 1085, 1098, 1123, 1128, 1141, 1175, 1182, 1245, 1291, 1312, 1322, 1325, 1370, 1382, 1385, 1413, 1448, 1460, 1474, 1493, 1497, 1498, 1500, 1516, 1529, 1690, 1704, 2975, 2981, 3014, 3022, 3084, 3088, 3088, 3097, 3130, 3134, 3136, 3149, 3156, 3184, 3231
Zero-point energy: 6.018 eV
Entropy at 298.15 K (vibrations below 60 cm^-1 counted as 60): 450.1 J/(mol K)
Rotational constants (GHz): 2.068, 0.669, 0.565

## C=CCOC/C=C\N(C)C, C8H15NO

25
C=CCOC/C=C\N(C)C C8H15NO
H -1.84 -3.77 0.29
H 0.56 2.31 -2.02
C 1.69 3.90 -1.27
C 1.13 2.70 -1.19
H 1.82 0.92 -0.25
C 0.25 -1.81 0.54
C -1.22 -3.38 -0.52
H -2.56 -1.19 0.63
H -1.78 -3.44 -1.45
C -0.06 0.56 1.52
C 1.24 1.81 0.00
H -1.59 -0.06 -0.34
H 0.93 -2.65 0.52
C 0.64 -0.75 1.30
H 0.42 1.07 2.37
C -1.95 -1.08 -0.27
H 2.25 4.32 -0.44
H 1.60 -0.87 1.76
O -0.07 1.44 0.40
H -2.57 -1.29 -1.13
H -0.33 -4.00 -0.60
H 1.75 2.33 0.82
N -0.83 -2.00 -0.28
H -1.11 0.42 1.78
H 1.62 4.51 -2.17

Harmonic vibrations (cm^-1): 27, 54, 77, 82, 138, 172, 195, 228, 252, 269, 328, 386, 416, 442, 447, 602, 644, 696, 747, 844, 933, 939, 942, 970, 983, 1004, 1022, 1071, 1092, 1117, 1131, 1134, 1176, 1188, 1264, 1268, 1303, 1310, 1315, 1385, 1400, 1412, 1451, 1460, 1469, 1487, 1493, 1509, 1512, 1519, 1528, 1539, 1690, 1701, 2981, 2982, 2983, 3016, 3022, 3082, 3086, 3120, 3132, 3145, 3152, 3154, 3167, 3182, 3238
Zero-point energy: 6.026 eV
Entropy at 298.15 K (vibrations below 60 cm^-1 counted as 60): 453.3 J/(mol K)
Rotational constants (GHz): 2.691, 0.566, 0.534